# Tautomeric equilibria, calculated (isolated molecules, 298.15 K, ±0.3 to 0.7 kcal/mol)

tautomer A: tautomer B; ΔH (A to B) (kcal/mol); ΔG (A to B) (kcal/mol)
NC1C(=O)ON=C1Br: Nc1c(Br)noc1O; 1.1; 1.5
Nc1c(Br)[nH]oc1=O: Nc1c(Br)noc1O; 3.2; 3.2
N#CCC(=N)C(O)NCOc1ccccc1: N#CCC(N)C(=O)NCOc1ccccc1; -25.0; -24.4
N#CC=C(N)C(O)NCOc1ccccc1: N#CCC(N)C(=O)NCOc1ccccc1; -21.4; -21.2
N#CCC(N)=C(O)NCOc1ccccc1: N#CCC(N)C(=O)NCOc1ccccc1; -23.9; -23.3
N#CCC(N)C(O)=NCOc1ccccc1: N#CCC(N)C(=O)NCOc1ccccc1; -12.5; -12.6
CC(O)C(=O)[SiH3]: CC(=O)C(O)[SiH3]; -6.1; -6.3
C=C(O)C(O)[SiH3]: CC(=O)C(O)[SiH3]; -14.8; -15.4
CC(O)=C(O)[SiH3]: CC(=O)C(O)[SiH3]; -7.0; -7.4